## Enthalpies of isomers of C6H9NO2Si, computed (gas phase, 298.15 K, ±0.8 kJ/mol)

isomer: enthalpy above the lowest of these (kJ/mol)
N#CCC(=O)/C=C\[C@H](O)[SiH3]: 6.6
N#CCC(=O)/C=C/[C@H](O)[SiH3]: 0.0